Distorted molecules: calculated positions (Å), relaxed positions (Å), forces (kJ/mol/Å, ±0.9) and work on the way back, half of force times distance (kJ/mol); atoms in the order of the SMILES, hydrogens last

C#CCCSCSC

| atom | x (Å) | y (Å) | z (Å) | x0 (Å) | y0 (Å) | z0 (Å) | Fx (kJ/mol/Å) | Fy (kJ/mol/Å) | Fz (kJ/mol/Å) | work (kJ/mol) |
| --- | --- | --- | --- | --- | --- | --- | --- | --- | --- | --- |
| C1 | 0.187 | 4.021 | -1.139 | 0.216 | 3.992 | -1.141 | -13.2 | -369.8 | -58.3 | 5.2 |
| C2 | 0.130 | 2.806 | -1.339 | 0.139 | 2.806 | -1.343 | -7.6 | 181.6 | 46.1 | -0.1 |
| C3 | 0.070 | 1.332 | -1.522 | 0.084 | 1.361 | -1.555 | 132.5 | 180.5 | -158.9 | 6.2 |
| C4 | 0.811 | 0.626 | -0.449 | 0.850 | 0.610 | -0.466 | 258.8 | -53.8 | -78.6 | 6.1 |
| S5 | 0.878 | -1.153 | -0.708 | 0.850 | -1.177 | -0.698 | -77.6 | -26.9 | 43.9 | 1.6 |
| C6 | -0.826 | -1.561 | -0.137 | -0.832 | -1.572 | -0.164 | -9.3 | -105.8 | -107.2 | 2.1 |
| S7 | -1.208 | -1.207 | 1.568 | -1.229 | -1.211 | 1.555 | -64.3 | 51.2 | -26.9 | 0.7 |
| C8 | -0.125 | -2.339 | 2.347 | -0.096 | -2.353 | 2.359 | 80.4 | -161.1 | 4.3 | 2.3 |
| H9 | 0.276 | 5.030 | -0.953 | 0.272 | 5.038 | -0.973 | 7.1 | 132.5 | 19.3 | 0.3 |
| H10 | 0.471 | 1.131 | -2.547 | 0.503 | 1.114 | -2.530 | -12.0 | -11.6 | 86.7 | 0.6 |
| H11 | -0.926 | 1.029 | -1.543 | -0.959 | 1.041 | -1.567 | -177.7 | -44.9 | 0.5 | 2.7 |
| H12 | 1.910 | 0.897 | -0.480 | 1.897 | 0.909 | -0.471 | -119.0 | -0.7 | 15.3 | 0.8 |
| H13 | 0.428 | 0.855 | 0.507 | 0.444 | 0.829 | 0.520 | -36.7 | 13.9 | 109.2 | 0.2 |
| H14 | -0.986 | -2.658 | -0.364 | -0.958 | -2.635 | -0.362 | 31.0 | 106.0 | 32.5 | 1.7 |
| H15 | -1.556 | -1.032 | -0.772 | -1.560 | -1.029 | -0.763 | 25.9 | -5.2 | 36.9 | 0.1 |
| H16 | -0.341 | -3.416 | 2.135 | -0.361 | -3.384 | 2.129 | -7.8 | 83.7 | -5.4 | 1.4 |
| H17 | -0.202 | -2.225 | 3.413 | -0.186 | -2.189 | 3.430 | -8.2 | 22.6 | 39.4 | 0.7 |
| H18 | 0.909 | -2.156 | 2.054 | 0.925 | -2.150 | 2.044 | -2.7 | 7.8 | 1.0 | 0.0 |

Sum of the work: 32.8 kJ/mol. Energy above the relaxed shape: 32.5 kJ/mol

OB(O)COB(O)O

| atom | x (Å) | y (Å) | z (Å) | x0 (Å) | y0 (Å) | z0 (Å) | Fx (kJ/mol/Å) | Fy (kJ/mol/Å) | Fz (kJ/mol/Å) | work (kJ/mol) |
| --- | --- | --- | --- | --- | --- | --- | --- | --- | --- | --- |
| O1 | 2.939 | -0.279 | -0.281 | 2.958 | -0.212 | -0.204 | 537.3 | 246.6 | 165.7 | 19.7 |
| B2 | 1.840 | 0.305 | 0.198 | 1.759 | 0.295 | 0.179 | -224.6 | -33.5 | -62.7 | 9.9 |
| O3 | 1.649 | 1.313 | 1.080 | 1.684 | 1.395 | 0.968 | 731.4 | -224.5 | -10.7 | 4.2 |
| C4 | 0.523 | -0.383 | -0.396 | 0.444 | -0.427 | -0.321 | 33.5 | -242.2 | 410.4 | 19.4 |
| O5 | -0.582 | 0.197 | 0.189 | -0.692 | 0.264 | 0.211 | -475.4 | 180.8 | 38.2 | 32.6 |
| B6 | -2.000 | -0.179 | -0.071 | -1.967 | -0.165 | -0.074 | 265.5 | 186.6 | 161.1 | 5.4 |
| O7 | -3.009 | 0.621 | 0.613 | -3.020 | 0.520 | 0.446 | -875.5 | -3285.9 | -2012.7 | 338.8 |
| O8 | -2.173 | -1.253 | -0.865 | -2.257 | -1.242 | -0.854 | -806.6 | 536.0 | 453.7 | 39.3 |
| H9 | 3.883 | 0.247 | 0.062 | 3.695 | 0.294 | 0.145 | -398.7 | -224.6 | -135.0 | 26.6 |
| H10 | 0.851 | 1.648 | 1.081 | 0.761 | 1.606 | 1.138 | -622.0 | 212.7 | 5.1 | 23.7 |
| H11 | 0.445 | -0.511 | -1.393 | 0.413 | -0.425 | -1.416 | -7.6 | -2.7 | -337.7 | 3.9 |
| H12 | 0.457 | -1.447 | 0.044 | 0.444 | -1.472 | 0.004 | 94.4 | 82.9 | -78.4 | -0.1 |
| H13 | -2.811 | 1.194 | 0.953 | -2.736 | 1.261 | 0.979 | 1098.0 | 3021.8 | 1792.8 | 165.7 |
| H14 | -1.602 | -1.720 | -1.264 | -1.486 | -1.691 | -1.198 | 650.4 | -454.0 | -390.0 | 18.3 |

Sum of the work: 707.5 kJ/mol. Energy above the relaxed shape: 600.1 kJ/mol

C=C(c1ccc([N+](=O)[O-])cc1)[C@H]1CO1

| atom | x (Å) | y (Å) | z (Å) | x0 (Å) | y0 (Å) | z0 (Å) | Fx (kJ/mol/Å) | Fy (kJ/mol/Å) | Fz (kJ/mol/Å) | work (kJ/mol) |
| --- | --- | --- | --- | --- | --- | --- | --- | --- | --- | --- |
| C1 | -0.809 | -0.010 | 2.566 | -0.798 | 0.020 | 2.626 | -32.4 | -36.7 | 86.7 | 1.9 |
| C2 | -0.432 | 0.660 | 1.450 | -0.412 | 0.605 | 1.488 | -0.9 | -113.4 | 80.0 | 4.6 |
| C3 | 0.126 | -0.113 | 0.329 | 0.106 | -0.149 | 0.328 | -11.4 | -50.8 | -168.0 | 1.1 |
| C4 | -0.110 | 0.356 | -1.013 | -0.106 | 0.325 | -0.971 | -75.0 | 73.7 | 379.7 | 6.7 |
| C5 | 0.296 | -0.353 | -2.053 | 0.349 | -0.382 | -2.074 | 188.5 | -254.1 | -547.7 | 14.4 |
| C6 | 0.999 | -1.589 | -1.931 | 1.031 | -1.568 | -1.864 | -42.5 | 151.0 | 387.0 | 13.9 |
| N7 | 1.523 | -2.343 | -3.017 | 1.518 | -2.323 | -3.023 | -164.5 | 212.0 | -244.6 | 3.3 |
| O8 | 1.286 | -1.930 | -4.157 | 1.271 | -1.877 | -4.134 | -33.4 | 80.4 | 5.2 | 2.4 |
| O9 | 2.112 | -3.345 | -2.853 | 2.140 | -3.353 | -2.808 | 185.5 | -292.7 | 163.8 | 7.5 |
| C10 | 1.273 | -2.016 | -0.568 | 1.276 | -2.063 | -0.591 | 195.7 | -360.9 | -462.3 | 14.1 |
| C11 | 0.829 | -1.382 | 0.477 | 0.813 | -1.344 | 0.499 | -194.3 | 403.3 | 435.2 | 14.0 |
| C12 | -0.577 | 2.164 | 1.338 | -0.509 | 2.083 | 1.325 | 479.7 | -235.8 | -258.1 | 27.5 |
| C13 | -1.863 | 2.772 | 1.188 | -1.807 | 2.745 | 1.144 | -13.2 | 133.8 | -167.9 | 1.5 |
| O14 | -1.118 | 2.799 | 2.368 | -1.111 | 2.804 | 2.390 | -55.9 | 143.5 | 299.3 | 3.5 |
| H15 | -0.862 | -1.135 | 2.711 | -0.775 | -1.054 | 2.741 | 38.4 | 154.6 | -62.7 | 7.0 |
| H16 | -1.126 | 0.546 | 3.460 | -1.161 | 0.619 | 3.446 | -1.4 | -12.1 | -57.7 | 0.0 |
| H17 | -0.714 | 1.245 | -1.146 | -0.649 | 1.247 | -1.123 | 22.5 | 7.4 | -5.0 | 0.7 |
| H18 | 0.191 | -0.031 | -3.154 | 0.181 | -0.033 | -3.081 | -18.0 | -26.6 | 188.8 | 7.0 |
| H19 | 1.872 | -2.962 | -0.430 | 1.825 | -2.983 | -0.473 | -72.7 | 110.3 | -29.9 | 1.2 |
| H20 | 1.035 | -1.683 | 1.545 | 1.019 | -1.703 | 1.497 | -11.7 | 8.8 | -143.2 | 3.4 |
| H21 | 0.439 | 2.607 | 0.854 | 0.363 | 2.566 | 0.898 | -246.3 | -55.8 | 94.1 | 12.6 |
| H22 | -2.714 | 2.121 | 1.210 | -2.701 | 2.134 | 1.154 | -47.4 | 14.4 | -17.9 | 0.3 |
| H23 | -1.788 | 3.712 | 0.608 | -1.862 | 3.683 | 0.605 | -89.3 | -54.2 | 45.7 | 4.0 |

Sum of the work: 152.5 kJ/mol. Energy above the relaxed shape: 152.2 kJ/mol

C=C[C@H](N/C=C\C=O)[C@@H]1CO1

| atom | x (Å) | y (Å) | z (Å) | x0 (Å) | y0 (Å) | z0 (Å) | Fx (kJ/mol/Å) | Fy (kJ/mol/Å) | Fz (kJ/mol/Å) | work (kJ/mol) |
| --- | --- | --- | --- | --- | --- | --- | --- | --- | --- | --- |
| C1 | 1.019 | 0.586 | 2.394 | 0.774 | 0.577 | 2.472 | -474.0 | 965.8 | 950.7 | 90.8 |
| C2 | 1.096 | -0.330 | 1.636 | 1.228 | -0.319 | 1.598 | 715.5 | -1230.3 | -750.5 | 54.7 |
| C3 | 0.832 | -0.665 | 0.098 | 0.760 | -0.488 | 0.179 | 452.9 | 1239.3 | 292.8 | 105.2 |
| N4 | -0.033 | 0.597 | -0.150 | -0.060 | 0.627 | -0.235 | -110.5 | 49.0 | -251.0 | 12.9 |
| C5 | -0.814 | 0.608 | -1.274 | -0.815 | 0.639 | -1.343 | -50.6 | 280.8 | -49.7 | 6.1 |
| C6 | -1.437 | 1.779 | -1.815 | -1.483 | 1.747 | -1.791 | -35.0 | -428.6 | 8.2 | 7.8 |
| C7 | -1.338 | 2.971 | -1.004 | -1.404 | 2.998 | -1.104 | -1423.7 | -451.2 | -2317.9 | 156.8 |
| O8 | -0.804 | 3.336 | -0.206 | -0.762 | 3.196 | -0.066 | 1532.4 | 641.1 | 2324.7 | 150.0 |
| C9 | -0.063 | -1.598 | 0.103 | 0.005 | -1.790 | 0.069 | -393.9 | -1233.7 | -200.4 | 108.4 |
| C10 | 0.805 | -3.055 | -0.267 | 0.712 | -3.038 | -0.198 | -772.5 | 156.7 | 101.8 | 40.8 |
| O11 | -0.041 | -2.279 | -1.165 | -0.044 | -2.393 | -1.226 | 42.4 | -158.9 | -30.3 | 9.9 |
| H12 | 0.103 | 1.379 | 2.121 | 0.008 | 1.299 | 2.225 | 266.1 | -140.0 | 100.5 | -1.8 |
| H13 | 1.277 | 0.496 | 3.631 | 1.171 | 0.607 | 3.474 | -34.8 | 49.8 | -378.6 | 34.3 |
| H14 | 2.031 | -1.219 | 1.892 | 1.994 | -1.023 | 1.902 | -270.9 | 205.2 | -13.6 | 25.1 |
| H15 | 1.840 | -0.521 | -0.623 | 1.641 | -0.577 | -0.469 | -273.8 | -132.6 | 206.0 | 46.8 |
| H16 | 0.027 | 1.572 | 0.154 | 0.046 | 1.537 | 0.205 | 110.5 | -58.4 | 74.5 | 4.0 |
| H17 | -0.878 | -0.315 | -1.759 | -0.880 | -0.297 | -1.884 | -25.8 | -118.6 | -86.1 | 4.3 |
| H18 | -2.174 | 1.622 | -2.757 | -2.079 | 1.674 | -2.686 | 188.2 | 80.6 | 253.2 | 20.0 |
| H19 | -1.771 | 3.867 | -1.534 | -1.962 | 3.836 | -1.549 | -167.9 | -32.8 | -137.0 | 17.6 |
| H20 | -1.069 | -1.857 | 0.573 | -0.932 | -1.822 | 0.615 | 181.9 | 140.8 | 4.9 | 15.0 |
| H21 | 1.735 | -2.831 | -0.310 | 1.785 | -3.017 | -0.343 | 588.9 | 115.5 | -63.8 | 5.0 |
| H22 | 0.522 | -4.040 | 0.118 | 0.297 | -3.972 | 0.157 | -45.3 | 60.6 | -38.6 | 6.4 |

Sum of the work: 920.2 kJ/mol. Energy above the relaxed shape: 956.2 kJ/mol